# Isomers of C9H9BrO (calculated, isolated molecules, 298.15 K, from a machine-learned potential, ±0.9 kJ/mol)

isomer: ΔH relative to the lowest isomer listed (kJ/mol)
- OC/C=C\c1cccc(Br)c1: 8.8
- OC/C=C/c1cccc(Br)c1: 0.0